# Enthalpies of homolysis, computed (gas phase, 298.15 K, ±0.5 kcal/mol)

## N#CCNS(=O)(=O)CN

| bond | radicals formed | enthalpy of homolysis (kcal/mol) |
| --- | --- | --- |
| C-C | [C]#N + [CH2]NS(=O)(=O)CN | 112.0 |
| N-H | N#CCNS(=O)(=O)C[NH] + [H] (hydrogen atom) | 104.0 |
| N-H | N#CC[N]S(=O)(=O)CN + [H] (hydrogen atom) | 102.2 |
| C-H | N#CCNS(=O)(=O)[CH]N + [H] (hydrogen atom) | 93.2 |
| C-N | [CH2]S(=O)(=O)NCC#N + [NH2] (amino radical) | 89.9 |
| C-H | N#C[CH]NS(=O)(=O)CN + [H] (hydrogen atom) | 89.2 |
| C-N | [CH2]C#N + [NH]S(=O)(=O)CN | 77.5 |
| N-S | N#CC[NH] + NC[S](=O)=O | 72.2 |
| C-S | N#CCN[S](=O)=O + [CH2]N | 70.6 |

## N#CCNS(=O)(=O)CO

| bond | radicals formed | enthalpy of homolysis (kcal/mol) |
| --- | --- | --- |
| C-C | [C]#N + [CH2]NS(=O)(=O)CO | 111.4 |
| O-H | N#CCNS(=O)(=O)C[O] + [H] (hydrogen atom) | 108.9 |
| N-H | N#CC[N]S(=O)(=O)CO + [H] (hydrogen atom) | 104.3 |
| C-O | [CH2]S(=O)(=O)NCC#N + [OH] (hydroxyl radical) | 96.0 |
| C-H | N#CCNS(=O)(=O)[CH]O + [H] (hydrogen atom) | 94.2 |
| C-H | N#C[CH]NS(=O)(=O)CO + [H] (hydrogen atom) | 87.4 |
| C-N | [CH2]C#N + [NH]S(=O)(=O)CO | 79.1 |
| N-S | N#CC[NH] + O=[S](=O)CO | 74.0 |
| C-S | N#CCN[S](=O)=O + [CH2]O | 72.4 |

## N#CCNS(=O)(=O)CS

| bond | radicals formed | enthalpy of homolysis (kcal/mol) |
| --- | --- | --- |
| C-C | [C]#N + [CH2]NS(=O)(=O)CS | 112.0 |
| N-H | N#CC[N]S(=O)(=O)CS + [H] (hydrogen atom) | 104.8 |
| C-H | N#CCNS(=O)(=O)[CH]S + [H] (hydrogen atom) | 93.1 |
| C-H | N#C[CH]NS(=O)(=O)CS + [H] (hydrogen atom) | 88.8 |
| S-H | N#CCNS(=O)(=O)C[S] + [H] (hydrogen atom) | 88.7 |
| C-N | [CH2]C#N + [NH]S(=O)(=O)CS | 79.9 |
| C-S | [CH2]S(=O)(=O)NCC#N + [SH] (sulfanyl radical) | 77.1 |
| N-S | N#CC[NH] + O=[S](=O)CS | 76.1 |
| C-S | N#CCN[S](=O)=O + [CH2]S | 69.8 |

## N#CCS(=O)(=O)NCF

| bond | radicals formed | enthalpy of homolysis (kcal/mol) |
| --- | --- | --- |
| C-C | [C]#N + [CH2]S(=O)(=O)NCF | 117.6 |
| C-F | [CH2]NS(=O)(=O)CC#N + [F] (fluorine atom) | 112.5 |
| N-H | N#CCS(=O)(=O)[N]CF + [H] (hydrogen atom) | 107.9 |
| C-H | N#CCS(=O)(=O)N[CH]F + [H] (hydrogen atom) | 101.7 |
| C-N | N#CCS([NH])(=O)=O + [CH2]F | 97.5 |
| C-H | N#C[CH]S(=O)(=O)NCF + [H] (hydrogen atom) | 97.1 |
| N-S | N#CC[S](=O)=O + [NH]CF | 77.8 |
| C-S | [CH2]C#N + O=[S](=O)NCF | 63.8 |